Computed geometry (isolated molecules, Å, at the energy minimum):

24
C7H13O3P
H 1.758 -0.511 2.509
O -3.696 -1.308 -0.272
H 2.740 2.983 0.658
C 2.510 2.173 -0.035
H 3.085 2.338 -0.945
H 2.801 -0.461 -1.444
H -3.699 0.718 -0.704
C -2.389 -1.490 -0.064
O 0.884 -0.338 -0.797
H 2.391 -1.604 -0.148
O 0.300 -2.070 0.531
P 3.003 0.579 0.730
C 1.744 0.480 2.059
H -2.193 -2.327 0.591
H 0.740 0.687 1.688
C 2.270 -0.582 -0.501
C -0.008 -1.158 -0.199
H -3.623 -0.366 -2.115
C -4.049 -0.226 -1.122
H 1.992 1.213 2.826
H -1.501 0.072 -1.227
C -1.374 -0.771 -0.568
H 1.447 2.197 -0.272
H -5.132 -0.229 -1.179
SMILES: CO/C=C/C(=O)OCP(C)C

25
C9H12N4
H 1.005 -1.521 2.076
H 0.127 1.193 3.219
H -2.159 0.358 2.644
H 0.191 2.122 1.712
C 0.405 1.156 2.165
C -1.878 0.324 1.590
C -0.378 0.045 1.460
H 0.756 -1.969 -0.144
C -0.013 1.365 -1.940
C -0.010 0.048 -0.016
C -0.060 -1.289 2.126
H -0.341 -1.242 3.177
N 1.375 -1.772 -2.935
N 1.436 -1.167 -4.074
H -0.247 2.318 -2.398
H -0.615 -2.109 1.669
C 0.546 -1.045 -0.656
C 0.550 0.302 -2.658
H 0.927 0.688 -4.740
H -2.462 -0.462 1.107
H -2.132 1.276 1.129
C 0.830 -0.900 -2.018
N -0.277 1.222 -0.658
N 0.946 0.084 -3.940
H 1.479 0.974 2.101
SMILES: CC(C)(C)c1cc2nn[nH]c2cn1

26
C11H13NO
H -3.316 -0.116 -0.219
C -1.275 -2.013 0.166
H 2.235 4.721 -1.074
C -0.640 -0.765 0.216
H 0.029 2.179 0.579
H 2.374 0.535 0.429
C 0.729 -0.668 0.450
H -4.646 -1.378 -0.403
H 0.914 4.610 0.109
C 0.851 -3.077 0.582
C 1.871 2.761 -0.322
H 0.650 4.042 -1.532
C -2.719 -2.148 -0.069
H -1.002 -4.135 0.304
N 1.371 0.557 0.538
C 1.474 -1.844 0.638
H 2.538 -1.774 0.822
O 3.045 2.487 -0.204
H -1.225 0.134 0.084
C -3.601 -1.159 -0.240
H -3.080 -3.170 -0.099
H 0.312 1.515 -1.022
C 1.394 4.123 -0.740
H 1.436 -3.975 0.719
C -0.519 -3.168 0.347
C 0.797 1.726 -0.057
SMILES: C=Cc1cccc(NCC(C)=O)c1

34
C17H16O
C 0.097 -3.270 -2.861
H -0.021 -5.408 -3.002
C -0.959 4.228 4.075
C 0.316 -0.763 -2.608
H -1.907 -1.364 -1.216
C -1.233 1.160 0.920
H -1.948 4.469 3.688
H -2.828 -0.296 0.808
H -2.207 2.005 2.783
C -0.213 -0.057 -1.383
C -0.370 2.890 2.048
C 2.246 -3.698 -1.159
C 0.476 1.019 -0.835
H -1.046 3.338 4.697
C -0.059 1.595 0.307
H 1.156 -0.194 -3.012
C 0.502 -4.569 -2.565
C 1.577 -4.787 -1.714
C 0.759 -2.175 -2.310
H 2.352 -1.562 -1.010
H 1.024 3.790 3.342
C -1.917 0.077 0.362
C 1.836 -2.405 -1.453
H -0.455 -0.786 -3.381
C 0.031 4.006 2.942
H 1.895 -5.794 -1.484
C -1.413 2.027 2.058
O 0.473 2.651 0.988
H -0.634 5.051 4.708
H 1.390 1.391 -1.276
H 3.084 -3.860 -0.495
H -0.739 -3.105 -3.528
H 0.133 4.913 2.343
C -1.398 -0.515 -0.778
SMILES: CCc1cc2ccc(Cc3ccccc3)cc2o1